Conformers, computed (gas phase, atoms numbered as in the SMILES, hydrogens last, ±0.1 kcal/mol)

**C#CC/N=C\COC**

conformer	shape	relative energy (kcal/mol)
1	C2-C3-N4-C5 -79°; N4-C5-C6-O7 178°; C5-C6-O7-C8 180°	0.00
2	C2-C3-N4-C5 -64°; N4-C5-C6-O7 -154°; C5-C6-O7-C8 73°	0.27
3	C2-C3-N4-C5 -80°; N4-C5-C6-O7 158°; C5-C6-O7-C8 -74°	0.58
4	C2-C3-N4-C5 -105°; N4-C5-C6-O7 48°; C5-C6-O7-C8 67°	1.49
5	C2-C3-N4-C5 84°; N4-C5-C6-O7 99°; C5-C6-O7-C8 176°	1.83

**C#CC/N=C\[N+](=O)[O-]**

conformer	shape	relative energy (kcal/mol)
1	C2-C3-N4-C5 -168°; N4-C5-N6-O7 -19°	0.00
2	C2-C3-N4-C5 60°; N4-C5-N6-O7 -145°	0.13

**C#CC/N=C/[Si](C)(C)C**

conformer	shape	relative energy (kcal/mol)
1	C2-C3-N4-C5 -117°; N4-C5-Si6-C7 -82°	0.00
2	C2-C3-N4-C5 -180°; N4-C5-Si6-C7 180°	1.98